## Calculated enthalpies of isomers of C11H11BrO2 (gas phase, 298.15 K, from a machine-learned potential, ±0.2 kcal/mol)

isomer: ΔH relative to the lowest isomer listed (kcal/mol)
C=C(Br)CO/C=C\Oc1ccccc1: 0.0
C=C(Br)CO/C=C/Oc1ccccc1: 1.1